Reaction enthalpies from bond strengths (computed, isolated molecules, 298.15 K, bond dissociation enthalpies in kJ/mol, machine-learned potential, ±2 kJ/mol)

CC(S)=CN + hydrogen bromide (Br) -> CC(Br)=CN + hydrogen sulfide (S): ΔH 5.4 kJ/mol
  broken: C-S in CC(S)=CN 369.7, Br-H in hydrogen bromide (Br) 364.7
  formed: C-Br in CC(Br)=CN 348.5, S-H in hydrogen sulfide (S) 380.5

CC(OC(F)(F)F)C(=O)O + chloromethane (CCl) -> methane (C) + O=C(O)C(CCl)OC(F)(F)F: ΔH -2.2 kJ/mol
  broken: H-C in CC(OC(F)(F)F)C(=O)O 433.9, C-Cl in chloromethane (CCl) 349.7
  formed: H-C in methane (C) 438.0, C-Cl in O=C(O)C(CCl)OC(F)(F)F 347.8